Calculated bonds broken and formed (isolated molecules, 298.15 K, bond dissociation enthalpies in kJ/mol, ±3 kJ/mol)

CC(=O)Nc1cccc([N+](=O)[O-])c1C + methane (C) -> ethane (CC) + Cc1c(NC=O)cccc1[N+](=O)[O-]; broken C-C in CC(=O)Nc1cccc([N+](=O)[O-])c1C 370.2, C-H in methane (C) 438.0; formed C-C in ethane (CC) 376.5, C-H in Cc1c(NC=O)cccc1[N+](=O)[O-] 394.5; ΔH 808.2 - 771.0 = 37.2 kJ/mol

CC(=O)c1cccc(C=CCS)c1 + chlorine (ClCl) -> CC(=O)c1cccc(C=CCS)c1Cl + hydrogen chloride (Cl); broken C-H in CC(=O)c1cccc(C=CCS)c1 465.8, Cl-Cl in chlorine (ClCl) 242.0; formed C-Cl in CC(=O)c1cccc(C=CCS)c1Cl 377.8, H-Cl in hydrogen chloride (Cl) 431.1; ΔH 707.8 - 808.9 = -101.1 kJ/mol

ON=Cc1cocn1 + hydrogen peroxide (OO) -> water (O) + ON=Cc1coc(O)n1; broken H-C in ON=Cc1cocn1 499.5, O-O in hydrogen peroxide (OO) 209.5; formed H-O in water (O) 496.4, C-O in ON=Cc1coc(O)n1 511.2; ΔH 709.0 - 1007.6 = -298.6 kJ/mol